Computed deprotonation enthalpies (gas phase, 298.15 K, from a machine-learned potential, ±0.02 eV)

O=CC(=O)CCC(=O)CC(=O)O

ion formed: atom | deprotonation enthalpy (eV)
O=CC(=O)CCC(=O)[CH-]C(=O)O: C | 13.892
O=CC(=O)CCC(=O)CC(=O)[O-]: O | 14.158
O=CC(=O)C[CH-]C(=O)CC(=O)O: C | 14.246
O=CC(=O)[CH-]CC(=O)CC(=O)O: C | 14.394

O=CC(=O)CCC(=O)Cl

O=CC(=O)[CH-]CC(=O)Cl: C | 14.751
O=CC(=O)C[CH-]C(=O)Cl: C | 14.754